# Computed reaction enthalpies from bond strengths (gas phase, 298.15 K, bond dissociation enthalpies in kJ/mol, ±3 kJ/mol)

COCOC(=O)c1cccc(C(C)C)c1 + ClCl -> Cl + COCOC(=O)c1cccc(C(C)C)c1Cl; broken H-C in COCOC(=O)c1cccc(C(C)C)c1 473.1, Cl-Cl in ClCl 242.0; formed H-Cl in Cl 431.1, C-Cl in COCOC(=O)c1cccc(C(C)C)c1Cl 379.6; ΔH 715.1 - 810.7 = -95.6 kJ/mol